Computed conformers (gas phase, atoms numbered as in the SMILES, hydrogens last, machine-learned potential, ±0.4 kJ/mol):

**OC/C=C/OC(F)(F)F**

conformer: shape | ΔE (kJ/mol)
1: H10-O1-C2-C3 56°; O1-C2-C3-C4 -119°; C3-C4-O5-C6 179°; C4-O5-C6-F7 -62° | 0.0
2: H10-O1-C2-C3 71°; O1-C2-C3-C4 8°; C3-C4-O5-C6 -178°; C4-O5-C6-F7 -60° | 2.4
3: H10-O1-C2-C3 55°; O1-C2-C3-C4 -119°; C3-C4-O5-C6 -2°; C4-O5-C6-F7 -61° | 4.4
4: H10-O1-C2-C3 -170°; O1-C2-C3-C4 -119°; C3-C4-O5-C6 -177°; C4-O5-C6-F7 180° | 4.4
5: H10-O1-C2-C3 -63°; O1-C2-C3-C4 -110°; C3-C4-O5-C6 -179°; C4-O5-C6-F7 -60° | 5.3

**OC/C=C\OC(F)(F)F**

1: H10-O1-C2-C3 62°; O1-C2-C3-C4 -122°; C3-C4-O5-C6 -178°; C4-O5-C6-F7 -60° | 0.0
2: H10-O1-C2-C3 -176°; O1-C2-C3-C4 -138°; C3-C4-O5-C6 169°; C4-O5-C6-F7 -58° | 3.2
3: H10-O1-C2-C3 -65°; O1-C2-C3-C4 67°; C3-C4-O5-C6 167°; C4-O5-C6-F7 -61° | 3.8
4: H10-O1-C2-C3 -178°; O1-C2-C3-C4 16°; C3-C4-O5-C6 -174°; C4-O5-C6-F7 180° | 17.7
5: H10-O1-C2-C3 66°; O1-C2-C3-C4 -107°; C3-C4-O5-C6 16°; C4-O5-C6-F7 -78° | 21.3

**OC/C=C/c1ccccc1**

1: H11-O1-C2-C3 56°; O1-C2-C3-C4 -119°; C3-C4-C5-C6 -8° | 0.0
2: H11-O1-C2-C3 -64°; O1-C2-C3-C4 -6°; C3-C4-C5-C6 -14° | 2.1
3: H11-O1-C2-C3 179°; O1-C2-C3-C4 0°; C3-C4-C5-C6 170° | 4.2
4: H11-O1-C2-C3 170°; O1-C2-C3-C4 126°; C3-C4-C5-C6 -11° | 5.3
5: H11-O1-C2-C3 -65°; O1-C2-C3-C4 -116°; C3-C4-C5-C6 14° | 6.4

**OC/C=C\c1ccccc1**

1: H11-O1-C2-C3 62°; O1-C2-C3-C4 -138°; C3-C4-C5-C6 -39° | 0.0
2: H11-O1-C2-C3 -50°; O1-C2-C3-C4 -90°; C3-C4-C5-C6 35° | 1.1
3: H11-O1-C2-C3 -178°; O1-C2-C3-C4 -147°; C3-C4-C5-C6 145° | 3.1

**OC/C=C/c1ccncc1**

1: H11-O1-C2-C3 -57°; O1-C2-C3-C4 120°; C3-C4-C5-C6 -179° | 0.0
2: H11-O1-C2-C3 66°; O1-C2-C3-C4 7°; C3-C4-C5-C6 -163° | 0.9
3: H11-O1-C2-C3 180°; O1-C2-C3-C4 0°; C3-C4-C5-C6 -6° | 1.8
4: H11-O1-C2-C3 -170°; O1-C2-C3-C4 -127°; C3-C4-C5-C6 -172° | 4.5
5: H11-O1-C2-C3 -70°; O1-C2-C3-C4 -118°; C3-C4-C5-C6 -169° | 6.0

**OCC/C=C/C(F)(F)F**

1: H10-O1-C2-C3 -59°; O1-C2-C3-C4 66°; C2-C3-C4-C5 -109°; C4-C5-C6-F7 -124° | 0.0
2: H10-O1-C2-C3 176°; O1-C2-C3-C4 -63°; C2-C3-C4-C5 -122°; C4-C5-C6-F7 -120° | 1.9
3: H10-O1-C2-C3 -178°; O1-C2-C3-C4 -177°; C2-C3-C4-C5 -118°; C4-C5-C6-F7 -121° | 3.5
4: H10-O1-C2-C3 -71°; O1-C2-C3-C4 -61°; C2-C3-C4-C5 -125°; C4-C5-C6-F7 -120° | 4.1
5: H10-O1-C2-C3 175°; O1-C2-C3-C4 68°; C2-C3-C4-C5 -7°; C4-C5-C6-F7 -121° | 4.6